# Calculated bonds broken and formed (isolated molecules, 298.15 K, bond dissociation enthalpies in kcal/mol, from a machine-learned potential, ±0.5 kcal/mol)

C=CC=CC1CCC1 + O (water) -> C=CC(O)=CC1CCC1 + [H][H] (hydrogen)
Broken: C-H in C=CC=CC1CCC1 102.3, O-H in O (water) 118.6
Formed: C-O in C=CC(O)=CC1CCC1 100.9, H-H in [H][H] (hydrogen) 104.1
ΔH = 220.9 - 205.0 = 15.9 kcal/mol

O=C(O)CC(=O)CCl + C (methane) -> CO (methanol) + O=CCC(=O)CCl
Broken: O-C in O=C(O)CC(=O)CCl 109.5, C-H in C (methane) 104.7
Formed: O-C in CO (methanol) 91.8, C-H in O=CCC(=O)CCl 89.6
ΔH = 214.2 - 181.4 = 32.8 kcal/mol

CCc1ccc(F)cn1 + O (water) -> CCO (ethanol) + Fc1cccnc1 (3-fluoropyridine)
Broken: C-C in CCc1ccc(F)cn1 99.9, O-H in O (water) 118.6
Formed: C-O in CCO (ethanol) 93.9, C-H in Fc1cccnc1 (3-fluoropyridine) 108.5
ΔH = 218.5 - 202.4 = 16.1 kcal/mol

[N-]=[N+]=NCCCCl + F (hydrogen fluoride) -> FCCl + CCN=[N+]=[N-]
Broken: C-C in [N-]=[N+]=NCCCCl 90.0, F-H in F (hydrogen fluoride) 136.3
Formed: C-F in FCCl 109.7, C-H in CCN=[N+]=[N-] 102.7
ΔH = 226.3 - 212.4 = 13.9 kcal/mol